## Electron affinities of radicals (computed, gas phase, 298.15 K, ±1.9 kJ/mol)

| radical | anion | electron affinity (kJ/mol) |
| --- | --- | --- |
| CCC([NH])[Si](C)(C)C | CCC([NH-])[Si](C)(C)C | 82.0 |
| CCC([NH])COC | CCC([NH-])COC | 89.9 |
| CCCC([NH])CF | CCCC([NH-])CF | 102.9 |
| CCC([NH])CC(F)(F)F | CCC([NH-])CC(F)(F)F | 125.3 |
| CCC([NH])Cc1ccc(C(F)(F)F)cc1 | CCC([NH-])Cc1ccc(C(F)(F)F)cc1 | 132.7 |
| CCC([NH])O | CCC([NH-])O | 134.0 |
| CCCC([NH])O | CCCC([NH-])O | 140.1 |
| CCC([NH])CO | CCC([NH-])CO | 141.1 |
| CN(C)C([NH])CCCl | CN(C)C([NH-])CCCl | 142.1 |
| CCC([NH])CS(C)(=O)=O | CCC([NH-])CS(C)(=O)=O | 166.4 |
| CN(C)C([NH])CCCO | CN(C)C([NH-])CCCO | 171.1 |
| CCC(N)C[O] | CCC(N)C[O-] | 199.6 |
| CCC(N)[CH]S(C)(=O)=O | CCC(N)[CH-]S(C)(=O)=O | 204.8 |
| CCC(N)[O] | CCC(N)[O-] | 205.7 |
| CCCC(N)[O] | CCCC(N)[O-] | 207.9 |
| CN(C)C(N)CCC[O] | CN(C)C(N)CCC[O-] | 214.4 |
| [CH2]S(=O)(=O)CC(N)CC | [CH2-]S(=O)(=O)CC(N)CC | 227.5 |